Computed heats of reaction (gas phase, 298.15 K, machine-learned potential, ±0.6 kcal/mol):

{"reaction": "CP(C)c1nnns1 + chlorine, ClCl = CP(CCl)c1nnns1 + hydrogen chloride, Cl", "type": "chlorination of a saturated carbon", "heat_of_reaction_kcal_per_mol": -26.4}
{"reaction": "CP(C)c1nnon1 + chlorine, ClCl = CP(CCl)c1nnon1 + hydrogen chloride, Cl", "type": "chlorination of a saturated carbon", "heat_of_reaction_kcal_per_mol": -24.9}